**Calculated conformers (gas phase, atoms numbered as in the SMILES, hydrogens last, from a machine-learned potential, ±0.4 kJ/mol)**

C#COB(OC(C)C)c1nc[nH]c1CN

conformer	shape	ΔE (kJ/mol)
1	C2-O3-B4-O5 -1°; O3-B4-O5-C6 179°; B4-O5-C6-C7 -83°; O3-B4-C9-N10 176°; N12-C13-C14-N15 24°	0.00
2	C2-O3-B4-O5 176°; O3-B4-O5-C6 0°; B4-O5-C6-C7 84°; O3-B4-C9-N10 -7°; N12-C13-C14-N15 26°	13.65
3	C2-O3-B4-O5 -1°; O3-B4-O5-C6 179°; B4-O5-C6-C7 -151°; O3-B4-C9-N10 176°; N12-C13-C14-N15 4°	15.55
4	C2-O3-B4-O5 -23°; O3-B4-O5-C6 -12°; B4-O5-C6-C7 -131°; O3-B4-C9-N10 172°; N12-C13-C14-N15 30°	21.27
5	C2-O3-B4-O5 22°; O3-B4-O5-C6 11°; B4-O5-C6-C7 -106°; O3-B4-C9-N10 -171°; N12-C13-C14-N15 101°	29.64

Cc1ccc(C[C@@H](O)CO)cc1

conformer	shape	ΔE (kJ/mol)
1	C4-C5-C6-C7 -95°; C5-C6-C7-O8 60°; C6-C7-O8-H21 -59°; C6-C7-C9-O10 179°; C7-C9-O10-H24 50°	0.00
2	C4-C5-C6-C7 78°; C5-C6-C7-O8 -69°; C6-C7-O8-H21 96°; C6-C7-C9-O10 -82°; C7-C9-O10-H24 73°; hydrogen bond O8-H···O10 2.10 Å	2.49
3	C4-C5-C6-C7 85°; C5-C6-C7-O8 -59°; C6-C7-O8-H21 51°; C6-C7-C9-O10 178°; C7-C9-O10-H24 43°; hydrogen bond O10-H···O8 2.26 Å	4.07
4	C4-C5-C6-C7 -71°; C5-C6-C7-O8 176°; C6-C7-O8-H21 169°; C6-C7-C9-O10 -177°; C7-C9-O10-H24 172°; hydrogen bond O8-H···O10 2.22 Å	5.26
5	C4-C5-C6-C7 -67°; C5-C6-C7-O8 180°; C6-C7-O8-H21 80°; C6-C7-C9-O10 -64°; C7-C9-O10-H24 83°	7.39

3-fluoromethylpyridine (FCc1cccnc1)

conformer	shape	ΔE (kJ/mol)
1	F1-C2-C3-C4 0°	0.00
2	F1-C2-C3-C4 -180°	1.96

14
FCc1cccnc1 conformer 1, 0.00 kJ/mol
F 1.96 -1.15 -1.67
C 1.30 0.07 -1.61
C 0.33 0.09 -0.46
C 0.17 -0.99 0.39
C -0.74 -0.88 1.43
C -1.46 0.30 1.58
N -1.31 1.35 0.76
C -0.43 1.23 -0.23
H 2.05 0.85 -1.50
H 0.78 0.20 -2.56
H 0.75 -1.89 0.24
H -0.90 -1.70 2.12
H -2.18 0.42 2.38
H -0.33 2.10 -0.88

14
FCc1cccnc1 conformer 2, 1.96 kJ/mol
F 0.87 2.33 -1.53
C -0.29 1.79 -1.00
C 0.00 0.49 -0.29
C -1.03 -0.22 0.31
C -0.74 -1.40 0.96
C 0.59 -1.84 0.98
N 1.59 -1.17 0.41
C 1.29 -0.03 -0.22
H -0.71 2.52 -0.31
H -0.99 1.63 -1.82
H -2.05 0.16 0.27
H -1.51 -1.98 1.44
H 0.85 -2.76 1.48
H 2.12 0.50 -0.67